Deprotonation enthalpies of CSN1CCC(S(C)(=O)=O)CC1=O (computed, gas phase, 298.15 K, ±0.02 eV):

ion formed	atom	deprotonation enthalpy (eV)
CSN1CCC(S(C)(=O)=O)[CH-]C1=O	C	15.219
[CH2-]S(=O)(=O)C1CCN(SC)C(=O)C1	C	15.513
CSN1CC[C-](S(C)(=O)=O)CC1=O	C	15.540